# Bond strengths (calculated, isolated molecules, 298.15 K, from a machine-learned potential, ±2 kJ/mol)

## CC(C)Cc1cccc(C(=O)N=[N+]=[N-])c1

{"bond": "C-C", "radicals_formed": "[CH3] + C[CH]Cc1cccc(C(=O)N=[N+]=[N-])c1", "bond_dissociation_enthalpy_kj_per_mol": 373}
{"bond": "C-C", "radicals_formed": "C[CH]C + [CH2]c1cccc(C(=O)N=[N+]=[N-])c1", "bond_dissociation_enthalpy_kj_per_mol": 322}
{"bond": "C-C", "radicals_formed": "[CH2]C(C)C + [N-]=[N+]=NC(=O)c1c[c]ccc1", "bond_dissociation_enthalpy_kj_per_mol": 436}
{"bond": "C-C", "radicals_formed": "CC(C)Cc1c[c]ccc1 + [N-]=[N+]=N[C]=O", "bond_dissociation_enthalpy_kj_per_mol": 438}
{"bond": "C-N", "radicals_formed": "CC(C)Cc1cccc([C]=O)c1 + [N]=[N+]=[N-]", "bond_dissociation_enthalpy_kj_per_mol": 331}
{"bond": "C-H", "radicals_formed": "[CH2]C(C)Cc1cccc(C(=O)N=[N+]=[N-])c1 + [H]", "bond_dissociation_enthalpy_kj_per_mol": 426}
{"bond": "C-H", "radicals_formed": "C[C](C)Cc1cccc(C(=O)N=[N+]=[N-])c1 + [H]", "bond_dissociation_enthalpy_kj_per_mol": 406}
{"bond": "C-H", "radicals_formed": "CC(C)[CH]c1cccc(C(=O)N=[N+]=[N-])c1 + [H]", "bond_dissociation_enthalpy_kj_per_mol": 372}
{"bond": "C-H", "radicals_formed": "CC(C)Cc1[c]ccc(C(=O)N=[N+]=[N-])c1 + [H]", "bond_dissociation_enthalpy_kj_per_mol": 471}
{"bond": "C-H", "radicals_formed": "CC(C)Cc1c[c]cc(C(=O)N=[N+]=[N-])c1 + [H]", "bond_dissociation_enthalpy_kj_per_mol": 473}
{"bond": "C-H", "radicals_formed": "CC(C)Cc1cc[c]c(C(=O)N=[N+]=[N-])c1 + [H]", "bond_dissociation_enthalpy_kj_per_mol": 476}
{"bond": "C-H", "radicals_formed": "CC(C)Cc1[c]c(C(=O)N=[N+]=[N-])ccc1 + [H]", "bond_dissociation_enthalpy_kj_per_mol": 474}

## CC(C)Cc1cccc(C=O)c1

{"bond": "C-C", "radicals_formed": "[CH3] + C[CH]Cc1cccc(C=O)c1", "bond_dissociation_enthalpy_kj_per_mol": 373}
{"bond": "C-C", "radicals_formed": "C[CH]C + [CH2]c1cccc(C=O)c1", "bond_dissociation_enthalpy_kj_per_mol": 321}
{"bond": "C-C", "radicals_formed": "[CH2]C(C)C + O=Cc1c[c]ccc1", "bond_dissociation_enthalpy_kj_per_mol": 435}
{"bond": "C-C", "radicals_formed": "CC(C)Cc1c[c]ccc1 + [CH]=O", "bond_dissociation_enthalpy_kj_per_mol": 415}
{"bond": "C-H", "radicals_formed": "[CH2]C(C)Cc1cccc(C=O)c1 + [H]", "bond_dissociation_enthalpy_kj_per_mol": 426}
{"bond": "C-H", "radicals_formed": "C[C](C)Cc1cccc(C=O)c1 + [H]", "bond_dissociation_enthalpy_kj_per_mol": 406}
{"bond": "C-H", "radicals_formed": "CC(C)[CH]c1cccc(C=O)c1 + [H]", "bond_dissociation_enthalpy_kj_per_mol": 372}
{"bond": "C-H", "radicals_formed": "CC(C)Cc1[c]ccc(C=O)c1 + [H]", "bond_dissociation_enthalpy_kj_per_mol": 471}
{"bond": "C-H", "radicals_formed": "CC(C)Cc1c[c]cc(C=O)c1 + [H]", "bond_dissociation_enthalpy_kj_per_mol": 472}
{"bond": "C-H", "radicals_formed": "CC(C)Cc1cc[c]c(C=O)c1 + [H]", "bond_dissociation_enthalpy_kj_per_mol": 475}
{"bond": "C-H", "radicals_formed": "CC(C)Cc1cccc([C]=O)c1 + [H]", "bond_dissociation_enthalpy_kj_per_mol": 380}
{"bond": "C-H", "radicals_formed": "CC(C)Cc1[c]c(C=O)ccc1 + [H]", "bond_dissociation_enthalpy_kj_per_mol": 476}

## CC(C)Cc1cccc(N=[N+]=[N-])c1

{"bond": "C-C", "radicals_formed": "[CH3] + C[CH]Cc1cccc(N=[N+]=[N-])c1", "bond_dissociation_enthalpy_kj_per_mol": 373}
{"bond": "C-C", "radicals_formed": "C[CH]C + [CH2]c1cccc(N=[N+]=[N-])c1", "bond_dissociation_enthalpy_kj_per_mol": 320}
{"bond": "C-C", "radicals_formed": "[CH2]C(C)C + [N-]=[N+]=Nc1c[c]ccc1", "bond_dissociation_enthalpy_kj_per_mol": 434}
{"bond": "C-N", "radicals_formed": "CC(C)Cc1c[c]ccc1 + [N]=[N+]=[N-]", "bond_dissociation_enthalpy_kj_per_mol": 371}
{"bond": "C-H", "radicals_formed": "[CH2]C(C)Cc1cccc(N=[N+]=[N-])c1 + [H]", "bond_dissociation_enthalpy_kj_per_mol": 426}
{"bond": "C-H", "radicals_formed": "C[C](C)Cc1cccc(N=[N+]=[N-])c1 + [H]", "bond_dissociation_enthalpy_kj_per_mol": 407}
{"bond": "C-H", "radicals_formed": "CC(C)[CH]c1cccc(N=[N+]=[N-])c1 + [H]", "bond_dissociation_enthalpy_kj_per_mol": 371}
{"bond": "C-H", "radicals_formed": "CC(C)Cc1[c]ccc(N=[N+]=[N-])c1 + [H]", "bond_dissociation_enthalpy_kj_per_mol": 474}
{"bond": "C-H", "radicals_formed": "CC(C)Cc1c[c]cc(N=[N+]=[N-])c1 + [H]", "bond_dissociation_enthalpy_kj_per_mol": 472}
{"bond": "C-H", "radicals_formed": "CC(C)Cc1cc[c]c(N=[N+]=[N-])c1 + [H]", "bond_dissociation_enthalpy_kj_per_mol": 482}
{"bond": "C-H", "radicals_formed": "CC(C)Cc1[c]c(N=[N+]=[N-])ccc1 + [H]", "bond_dissociation_enthalpy_kj_per_mol": 475}

## CC(C)Cc1cccc(ON=O)c1

{"bond": "C-C", "radicals_formed": "[CH3] + C[CH]Cc1cccc(ON=O)c1", "bond_dissociation_enthalpy_kj_per_mol": 373}
{"bond": "C-C", "radicals_formed": "C[CH]C + [CH2]c1cccc(ON=O)c1", "bond_dissociation_enthalpy_kj_per_mol": 320}
{"bond": "C-C", "radicals_formed": "[CH2]C(C)C + O=NOc1c[c]ccc1", "bond_dissociation_enthalpy_kj_per_mol": 435}
{"bond": "C-O", "radicals_formed": "CC(C)Cc1c[c]ccc1 + [O]N=O", "bond_dissociation_enthalpy_kj_per_mol": 306}
{"bond": "N-O", "radicals_formed": "CC(C)Cc1cccc([O])c1 + [N]=O", "bond_dissociation_enthalpy_kj_per_mol": 82}
{"bond": "C-H", "radicals_formed": "[CH2]C(C)Cc1cccc(ON=O)c1 + [H]", "bond_dissociation_enthalpy_kj_per_mol": 426}
{"bond": "C-H", "radicals_formed": "C[C](C)Cc1cccc(ON=O)c1 + [H]", "bond_dissociation_enthalpy_kj_per_mol": 406}
{"bond": "C-H", "radicals_formed": "CC(C)[CH]c1cccc(ON=O)c1 + [H]", "bond_dissociation_enthalpy_kj_per_mol": 384}
{"bond": "C-H", "radicals_formed": "CC(C)Cc1[c]ccc(ON=O)c1 + [H]", "bond_dissociation_enthalpy_kj_per_mol": 474}
{"bond": "C-H", "radicals_formed": "CC(C)Cc1c[c]cc(ON=O)c1 + [H]", "bond_dissociation_enthalpy_kj_per_mol": 472}
{"bond": "C-H", "radicals_formed": "CC(C)Cc1cc[c]c(ON=O)c1 + [H]", "bond_dissociation_enthalpy_kj_per_mol": 478}
{"bond": "C-H", "radicals_formed": "CC(C)Cc1[c]c(ON=O)ccc1 + [H]", "bond_dissociation_enthalpy_kj_per_mol": 476}

## CC(C)c1cccc(CCCO)c1

{"bond": "C-C", "radicals_formed": "[CH3] + C[CH]c1cccc(CCCO)c1", "bond_dissociation_enthalpy_kj_per_mol": 325}
{"bond": "C-C", "radicals_formed": "C[CH]C + OCCCc1c[c]ccc1", "bond_dissociation_enthalpy_kj_per_mol": 421}
{"bond": "C-C", "radicals_formed": "CC(C)c1c[c]ccc1 + [CH2]CCO", "bond_dissociation_enthalpy_kj_per_mol": 432}
{"bond": "C-C", "radicals_formed": "[CH2]c1cccc(C(C)C)c1 + [CH2]CO", "bond_dissociation_enthalpy_kj_per_mol": 327}
{"bond": "C-C", "radicals_formed": "[CH2]Cc1cccc(C(C)C)c1 + [CH2]O", "bond_dissociation_enthalpy_kj_per_mol": 366}
{"bond": "C-O", "radicals_formed": "[CH2]CCc1cccc(C(C)C)c1 + [OH]", "bond_dissociation_enthalpy_kj_per_mol": 397}
{"bond": "C-H", "radicals_formed": "[CH2]C(C)c1cccc(CCCO)c1 + [H]", "bond_dissociation_enthalpy_kj_per_mol": 425}
{"bond": "C-H", "radicals_formed": "C[C](C)c1cccc(CCCO)c1 + [H]", "bond_dissociation_enthalpy_kj_per_mol": 364}
{"bond": "C-H", "radicals_formed": "CC(C)c1[c]ccc(CCCO)c1 + [H]", "bond_dissociation_enthalpy_kj_per_mol": 470}
{"bond": "C-H", "radicals_formed": "CC(C)c1c[c]cc(CCCO)c1 + [H]", "bond_dissociation_enthalpy_kj_per_mol": 470}
{"bond": "C-H", "radicals_formed": "CC(C)c1cc[c]c(CCCO)c1 + [H]", "bond_dissociation_enthalpy_kj_per_mol": 471}
{"bond": "C-H", "radicals_formed": "CC(C)c1cccc([CH]CCO)c1 + [H]", "bond_dissociation_enthalpy_kj_per_mol": 369}
{"bond": "C-H", "radicals_formed": "CC(C)c1cccc(C[CH]CO)c1 + [H]", "bond_dissociation_enthalpy_kj_per_mol": 416}
{"bond": "C-H", "radicals_formed": "CC(C)c1cccc(CC[CH]O)c1 + [H]", "bond_dissociation_enthalpy_kj_per_mol": 396}
{"bond": "O-H", "radicals_formed": "CC(C)c1cccc(CCC[O])c1 + [H]", "bond_dissociation_enthalpy_kj_per_mol": 438}
{"bond": "C-H", "radicals_formed": "CC(C)c1[c]c(CCCO)ccc1 + [H]", "bond_dissociation_enthalpy_kj_per_mol": 467}

## CC(C)c1cccc(CS)c1

{"bond": "C-C", "radicals_formed": "[CH3] + C[CH]c1cccc(CS)c1", "bond_dissociation_enthalpy_kj_per_mol": 320}
{"bond": "C-C", "radicals_formed": "C[CH]C + SCc1c[c]ccc1", "bond_dissociation_enthalpy_kj_per_mol": 422}
{"bond": "C-C", "radicals_formed": "CC(C)c1c[c]ccc1 + [CH2]S", "bond_dissociation_enthalpy_kj_per_mol": 403}
{"bond": "C-S", "radicals_formed": "[CH2]c1cccc(C(C)C)c1 + [SH]", "bond_dissociation_enthalpy_kj_per_mol": 261}
{"bond": "C-H", "radicals_formed": "[CH2]C(C)c1cccc(CS)c1 + [H]", "bond_dissociation_enthalpy_kj_per_mol": 425}
{"bond": "C-H", "radicals_formed": "C[C](C)c1cccc(CS)c1 + [H]", "bond_dissociation_enthalpy_kj_per_mol": 363}
{"bond": "C-H", "radicals_formed": "CC(C)c1[c]ccc(CS)c1 + [H]", "bond_dissociation_enthalpy_kj_per_mol": 470}
{"bond": "C-H", "radicals_formed": "CC(C)c1c[c]cc(CS)c1 + [H]", "bond_dissociation_enthalpy_kj_per_mol": 471}
{"bond": "C-H", "radicals_formed": "CC(C)c1cc[c]c(CS)c1 + [H]", "bond_dissociation_enthalpy_kj_per_mol": 473}
{"bond": "C-H", "radicals_formed": "CC(C)c1cccc([CH]S)c1 + [H]", "bond_dissociation_enthalpy_kj_per_mol": 351}
{"bond": "S-H", "radicals_formed": "CC(C)c1cccc(C[S])c1 + [H]", "bond_dissociation_enthalpy_kj_per_mol": 366}
{"bond": "C-H", "radicals_formed": "CC(C)c1[c]c(CS)ccc1 + [H]", "bond_dissociation_enthalpy_kj_per_mol": 469}

## CCCc1cccc(C(=O)N=[N+]=[N-])c1

{"bond": "C-C", "radicals_formed": "[CH3] + [CH2]Cc1cccc(C(=O)N=[N+]=[N-])c1", "bond_dissociation_enthalpy_kj_per_mol": 377}
{"bond": "C-C", "radicals_formed": "[CH2]C + [CH2]c1cccc(C(=O)N=[N+]=[N-])c1", "bond_dissociation_enthalpy_kj_per_mol": 324}
{"bond": "C-C", "radicals_formed": "[CH2]CC + [N-]=[N+]=NC(=O)c1c[c]ccc1", "bond_dissociation_enthalpy_kj_per_mol": 433}
{"bond": "C-C", "radicals_formed": "CCCc1c[c]ccc1 + [N-]=[N+]=N[C]=O", "bond_dissociation_enthalpy_kj_per_mol": 438}
{"bond": "C-N", "radicals_formed": "CCCc1cccc([C]=O)c1 + [N]=[N+]=[N-]", "bond_dissociation_enthalpy_kj_per_mol": 331}
{"bond": "C-H", "radicals_formed": "[CH2]CCc1cccc(C(=O)N=[N+]=[N-])c1 + [H]", "bond_dissociation_enthalpy_kj_per_mol": 426}
{"bond": "C-H", "radicals_formed": "C[CH]Cc1cccc(C(=O)N=[N+]=[N-])c1 + [H]", "bond_dissociation_enthalpy_kj_per_mol": 415}
{"bond": "C-H", "radicals_formed": "CC[CH]c1cccc(C(=O)N=[N+]=[N-])c1 + [H]", "bond_dissociation_enthalpy_kj_per_mol": 369}
{"bond": "C-H", "radicals_formed": "CCCc1[c]ccc(C(=O)N=[N+]=[N-])c1 + [H]", "bond_dissociation_enthalpy_kj_per_mol": 472}
{"bond": "C-H", "radicals_formed": "CCCc1c[c]cc(C(=O)N=[N+]=[N-])c1 + [H]", "bond_dissociation_enthalpy_kj_per_mol": 473}
{"bond": "C-H", "radicals_formed": "CCCc1cc[c]c(C(=O)N=[N+]=[N-])c1 + [H]", "bond_dissociation_enthalpy_kj_per_mol": 476}
{"bond": "C-H", "radicals_formed": "CCCc1[c]c(C(=O)N=[N+]=[N-])ccc1 + [H]", "bond_dissociation_enthalpy_kj_per_mol": 474}

## CCCc1cccc(C2CC2)c1

{"bond": "C-C", "radicals_formed": "[CH3] + [CH2]Cc1cccc(C2CC2)c1", "bond_dissociation_enthalpy_kj_per_mol": 376}
{"bond": "C-C", "radicals_formed": "[CH2]C + [CH2]c1cccc(C2CC2)c1", "bond_dissociation_enthalpy_kj_per_mol": 321}
{"bond": "C-C", "radicals_formed": "[CH2]CC + [c]1cccc(C2CC2)c1", "bond_dissociation_enthalpy_kj_per_mol": 429}
{"bond": "C-C", "radicals_formed": "CCCc1c[c]ccc1 + [CH]1CC1", "bond_dissociation_enthalpy_kj_per_mol": 470}
{"bond": "C-H", "radicals_formed": "[CH2]CCc1cccc(C2CC2)c1 + [H]", "bond_dissociation_enthalpy_kj_per_mol": 424}
{"bond": "C-H", "radicals_formed": "C[CH]Cc1cccc(C2CC2)c1 + [H]", "bond_dissociation_enthalpy_kj_per_mol": 414}
{"bond": "C-H", "radicals_formed": "CC[CH]c1cccc(C2CC2)c1 + [H]", "bond_dissociation_enthalpy_kj_per_mol": 369}
{"bond": "C-H", "radicals_formed": "CCCc1[c]ccc(C2CC2)c1 + [H]", "bond_dissociation_enthalpy_kj_per_mol": 472}
{"bond": "C-H", "radicals_formed": "CCCc1c[c]cc(C2CC2)c1 + [H]", "bond_dissociation_enthalpy_kj_per_mol": 470}
{"bond": "C-H", "radicals_formed": "CCCc1cc[c]c(C2CC2)c1 + [H]", "bond_dissociation_enthalpy_kj_per_mol": 470}
{"bond": "C-H", "radicals_formed": "CCCc1cccc([C]2CC2)c1 + [H]", "bond_dissociation_enthalpy_kj_per_mol": 408}
{"bond": "C-H", "radicals_formed": "CCCc1cccc(C2[CH]C2)c1 + [H]", "bond_dissociation_enthalpy_kj_per_mol": 452}
{"bond": "C-H", "radicals_formed": "CCCc1[c]c(C2CC2)ccc1 + [H]", "bond_dissociation_enthalpy_kj_per_mol": 468}